Computed conformers (isolated molecules, atoms numbered as in the SMILES, hydrogens last, ±0.1 kcal/mol)

COc1ccc(/C=C\[C@H]2C[C@H]2c2ccco2)cc1:

conformer: shape, relative energy (kcal/mol)
1: C1-O2-C3-C4 -1°; C5-C6-C7-C8 39°; C7-C8-C9-C10 170°; C10-C11-C12-C13 -22°, 0.00
2: C1-O2-C3-C4 -180°; C5-C6-C7-C8 -142°; C7-C8-C9-C10 168°; C10-C11-C12-C13 -21°, 0.01
3: C1-O2-C3-C4 1°; C5-C6-C7-C8 -144°; C7-C8-C9-C10 170°; C10-C11-C12-C13 -23°, 0.05
4: C1-O2-C3-C4 -1°; C5-C6-C7-C8 142°; C7-C8-C9-C10 -127°; C10-C11-C12-C13 -158°, 0.76

COc1ccc(/C=C\[C@H]2C[C@@H]2c2ccco2)cc1:

1: C1-O2-C3-C4 179°; C5-C6-C7-C8 32°; C7-C8-C9-C10 177°; C10-C11-C12-C13 155°, 0.00
2: C1-O2-C3-C4 1°; C5-C6-C7-C8 -30°; C7-C8-C9-C10 -121°; C10-C11-C12-C13 149°, 0.48
3: C1-O2-C3-C4 -179°; C5-C6-C7-C8 -32°; C7-C8-C9-C10 -116°; C10-C11-C12-C13 150°, 0.68
4: C1-O2-C3-C4 2°; C5-C6-C7-C8 -33°; C7-C8-C9-C10 -117°; C10-C11-C12-C13 -72°, 1.60

CP(C)[C@H]1C[C@H]1/C=C\C(C)(C)C:

1: C1-P2-C4-C5 -156°; C5-C6-C7-C8 -161°; C7-C8-C9-C10 -175°, 0.00
2: C1-P2-C4-C5 -156°; C5-C6-C7-C8 -171°; C7-C8-C9-C10 118°, 0.69
3: C1-P2-C4-C5 -164°; C5-C6-C7-C8 -88°; C7-C8-C9-C10 -140°, 2.43